**Enthalpies of isomers of C8H11NO2, computed (isolated molecules, 298.15 K, machine-learned potential, ±0.02 eV)**

isomer	ΔH relative to the lowest isomer listed (eV)
C=C[C@H](C#N)OC/C=C/OC	1.977
C#CCC(=O)CC(=O)N(C)C	1.183
C=C[C@H](C#N)OC(=O)CCC	0.175
C#CN1CC[C@H](C(=O)OC)C1	1.513
c1noc2c1COCCCC2	1.270
CCO[C@H]1Cc2conc2C1	1.517
CC#C[C@H](CC=O)CC(N)=O	0.616
C#CC/C(=N\C[C@H]1CO1)OC	3.088
CC#CCC(=O)CNC(C)=O	0.560
C=CCC(=O)/C=C\CC(N)=O	0.000
C=CC[C@H](NC#CC)C(=O)O	1.453
C#CC[C@H]1NC(=O)[C@@H]1CCO	1.431